**Conformers (calculated, gas phase, atoms numbered as in the SMILES, hydrogens last, machine-learned potential, ±0.4 kJ/mol)**

O=[N+]([O-])C#CCc1ccc(Cl)cc1

conformer  shape             ΔE (kJ/mol)
1          C5-C6-C7-C8 -89°  0.00
2          C5-C6-C7-C8 90°   0.27

O=[N+]([O-])CC#CC1CCC1

conformer  shape             ΔE (kJ/mol)
1          O1-N2-C4-C5 90°   0.00
2          O1-N2-C4-C5 88°   0.26
3          O1-N2-C4-C5 90°   0.74
4          O1-N2-C4-C5 89°   3.61
5          O1-N2-C4-C5 -90°  4.38

O=[N+]([O-])CC#CCO

conformer  shape                                ΔE (kJ/mol)
1          O1-N2-C4-C5 -66°; C6-C7-O8-H13 -55°  0.00
2          O1-N2-C4-C5 94°; C6-C7-O8-H13 -56°   0.22
3          O1-N2-C4-C5 90°; C6-C7-O8-H13 -180°  7.57

O=[N+]([O-])CC#CCc1ccccc1

conformer  shape                               ΔE (kJ/mol)
1          O1-N2-C4-C5 -1°; C6-C7-C8-C9 -171°  0.00
2          O1-N2-C4-C5 89°; C6-C7-C8-C9 94°    5.58
3          O1-N2-C4-C5 90°; C6-C7-C8-C9 89°    5.69
4          O1-N2-C4-C5 -93°; C6-C7-C8-C9 -89°  5.77
5          O1-N2-C4-C5 -92°; C6-C7-C8-C9 94°   5.83

O=[N+]([O-])CC#COc1ccccc1

conformer  shape                              ΔE (kJ/mol)
1          O1-N2-C4-C5 -176°; C6-O7-C8-C9 5°  0.00
2          O1-N2-C4-C5 91°; C6-O7-C8-C9 1°    4.01

O=[N+]([O-])c1ccc(C#CCCCl)cc1

conformer  shape                                  ΔE (kJ/mol)
1          O1-N2-C4-C5 -1°; C9-C10-C11-Cl12 180°  0.00
2          O1-N2-C4-C5 0°; C9-C10-C11-Cl12 65°    1.80